Heats of reaction (calculated, gas phase, 298.15 K, ±0.9 kcal/mol)

reaction: ΔH (kcal/mol), Gibbs energy of reaction (kcal/mol)
- O=Cc1cocc1-c1ccccc1 + CN ⇌ CN=Cc1cocc1-c1ccccc1 + O: -5.5, -4.4
- CP(C)(=O)c1cccc(CCc2ccccc2)c1 + O[N+](=O)[O-] ⇌ CP(C)(=O)c1cc(CCc2ccccc2)cc([N+](=O)[O-])c1 + O: -29.8, -28.2
- FC(F)c1ccc2nocc2c1 + ClCl ⇌ FC(F)c1cc2conc2cc1Cl + Cl: -27.2, -26.5
- CN(C)CNC(=O)OCc1ccccc1 + O[N+](=O)[O-] ⇌ CN(C)CNC(=O)OCc1ccccc1[N+](=O)[O-] + O: -27.0, -25.5